# Computed reaction thermochemistry (gas phase, 298.15 K, ±0.5 kcal/mol)

reaction: type, ΔH (kcal/mol)
[SiH3]C1CCCO1 + ClCl = [SiH3]C1(Cl)CCCO1 + Cl: chlorination of a saturated carbon, -36.3
BrC1CCN1 + ClCl = ClC1CNC1Br + Cl: chlorination of a saturated carbon, -28.0
C#CC1CCN1 + ClCl = C#CC1NCC1Cl + Cl: chlorination of a saturated carbon, -29.7
C1CC(C2CC2)N1 + ClCl = ClC1CNC1C1CC1 + Cl: chlorination of a saturated carbon, -31.1
C1CNC1 + ClCl = ClC1CNC1 + Cl: chlorination of a saturated carbon, -30.8
C=C(C)C1CCN1 + [H][H] = CC(C)C1CCN1: hydrogenation of the C=C bond, -29.1
C=CC1CCN1 + ClCl = C=CC1CC(Cl)N1 + Cl: chlorination of a saturated carbon, -35.3
CC(=O)CC1CCN1 + CN = CN=C(C)CC1CCN1 + O: imine formation with methylamine, 0.9
CC(=O)OC1CCN1 + ClCl = O=C(CCl)OC1CCN1 + Cl: chlorination of a saturated carbon, -21.6
CC1CCN1 + ClCl = CC1CC(Cl)N1 + Cl: chlorination of a saturated carbon, -34.3
COC(=O)C1CCN1 + O = CO + O=C(O)C1CCN1: hydrolysis of the C(=O)-O bond, 4.5
CS(=O)(=O)C1CCN1 + ClCl = O=S(=O)(CCl)C1CCN1 + Cl: chlorination of a saturated carbon, -23.2